Computed conformers (gas phase, atoms numbered as in the SMILES, hydrogens last, machine-learned potential, ±0.004 eV)

CC(=O)N[C@@H]1CCCC[C@H](C(C)C)CC1

conformer	shape	relative energy (eV)
1	C1-C2-N4-C5 178°; C2-N4-C5-C6 -76°; C9-C10-C11-C12 -54°	0.000
2	C1-C2-N4-C5 178°; C2-N4-C5-C6 -75°; C9-C10-C11-C12 68°	0.002
3	C1-C2-N4-C5 179°; C2-N4-C5-C6 -155°; C9-C10-C11-C12 68°	0.024
4	C1-C2-N4-C5 -179°; C2-N4-C5-C6 -164°; C9-C10-C11-C12 -71°	0.033
5	C1-C2-N4-C5 -180°; C2-N4-C5-C6 -81°; C9-C10-C11-C12 62°	0.054

C=C[C@@]1(NC(=O)c2nn[nH]c2C)CCCC[C@@H](NC)C1

conformer	shape	relative energy (eV)
1	C1-C2-C3-N4 131°; C2-C3-N4-C5 -63°; C3-N4-C5-O6 -2°; N4-C5-C7-N8 1°; C16-C17-N18-C19 -75°	0.000
2	C1-C2-C3-N4 8°; C2-C3-N4-C5 71°; C3-N4-C5-O6 4°; N4-C5-C7-N8 2°; C16-C17-N18-C19 -72°	0.009
3	C1-C2-C3-N4 120°; C2-C3-N4-C5 175°; C3-N4-C5-O6 -1°; N4-C5-C7-N8 0°; C16-C17-N18-C19 -74°	0.068
4	C1-C2-C3-N4 -128°; C2-C3-N4-C5 -61°; C3-N4-C5-O6 -1°; N4-C5-C7-N8 1°; C16-C17-N18-C19 -80°	0.101
5	C1-C2-C3-N4 21°; C2-C3-N4-C5 63°; C3-N4-C5-O6 0°; N4-C5-C7-N8 -1°; C16-C17-N18-C19 -55°	0.131

C=C(CO/C=C/CF)[Si](C)(C)C

conformer	shape	relative energy (eV)
1	C1-C2-C3-O4 134°; C2-C3-O4-C5 175°; C3-O4-C5-C6 2°; C5-C6-C7-F8 111°; C1-C2-Si9-C10 18°	0.000
2	C1-C2-C3-O4 134°; C2-C3-O4-C5 177°; C3-O4-C5-C6 0°; C5-C6-C7-F8 -111°; C1-C2-Si9-C10 17°	0.001
3	C1-C2-C3-O4 -140°; C2-C3-O4-C5 77°; C3-O4-C5-C6 -3°; C5-C6-C7-F8 -112°; C1-C2-Si9-C10 107°	0.009
4	C1-C2-C3-O4 -2°; C2-C3-O4-C5 180°; C3-O4-C5-C6 1°; C5-C6-C7-F8 112°; C1-C2-Si9-C10 118°	0.029
5	C1-C2-C3-O4 -10°; C2-C3-O4-C5 -81°; C3-O4-C5-C6 6°; C5-C6-C7-F8 111°; C1-C2-Si9-C10 111°	0.036

CS/C=C(/O)CCC(C)=O

conformer	shape	relative energy (eV)
1	C1-S2-C3-C4 119°; C3-C4-O5-H15 -168°; C3-C4-C6-C7 103°; C4-C6-C7-C8 76°; C6-C7-C8-C9 172°; hydrogen bond O5-H···O10 1.84 Å	0.000
2	C1-S2-C3-C4 -113°; C3-C4-O5-H15 -177°; C3-C4-C6-C7 113°; C4-C6-C7-C8 80°; C6-C7-C8-C9 166°; hydrogen bond O5-H···O10 1.82 Å	0.024
3	C1-S2-C3-C4 -105°; C3-C4-O5-H15 1°; C3-C4-C6-C7 132°; C4-C6-C7-C8 -65°; C6-C7-C8-C9 164°	0.108
4	C1-S2-C3-C4 -114°; C3-C4-O5-H15 2°; C3-C4-C6-C7 -102°; C4-C6-C7-C8 -174°; C6-C7-C8-C9 -174°	0.133

N[C@@H](Cc1ccccc1)Cc1ccc(Cl)cc1

conformer	shape	relative energy (eV)
1	H18-N1-C2-C3 60°; N1-C2-C3-C4 -63°; C2-C3-C4-C5 96°; N1-C2-C10-C11 62°; C2-C10-C11-C12 -97°	0.000
2	H18-N1-C2-C3 61°; N1-C2-C3-C4 -174°; C2-C3-C4-C5 71°; N1-C2-C10-C11 66°; C2-C10-C11-C12 80°	0.026
3	H18-N1-C2-C3 -59°; N1-C2-C3-C4 -62°; C2-C3-C4-C5 99°; N1-C2-C10-C11 -62°; C2-C10-C11-C12 -92°	0.044
4	H18-N1-C2-C3 54°; N1-C2-C3-C4 -59°; C2-C3-C4-C5 102°; N1-C2-C10-C11 172°; C2-C10-C11-C12 106°	0.056
5	H18-N1-C2-C3 -179°; N1-C2-C3-C4 -174°; C2-C3-C4-C5 71°; N1-C2-C10-C11 60°; C2-C10-C11-C12 73°	0.058

CC(C)(C)BCC(N)=O

conformer	shape	relative energy (eV)
1	C1-C2-B5-C6 158°; C2-B5-C6-C7 130°; B5-C6-C7-N8 90°; C6-C7-N8-H22 -167°	0.000
2	C1-C2-B5-C6 18°; C2-B5-C6-C7 82°; B5-C6-C7-N8 81°; C6-C7-N8-H22 12°	0.001
3	C1-C2-B5-C6 123°; C2-B5-C6-C7 -175°; B5-C6-C7-N8 -94°; C6-C7-N8-H22 9°	0.019